Distorted molecules: calculated positions (Å), relaxed positions (Å), forces (eV/Å, ±0.009) and work on the way back, half of force times distance (eV); atoms in the order of the SMILES, hydrogens last

COCCNC(=O)[C@H](N)CC(C)=O

Positions:
C1 3.65 0.62 -0.17
O2 2.78 0.28 1.07
C3 1.84 1.38 1.01
C4 0.68 0.84 2.46
N5 0.03 -0.42 1.91
C6 -1.03 0.00 0.98
O7 -1.57 1.22 0.90
C8 -1.65 -1.43 0.28
N9 -0.74 -2.39 0.12
C10 -2.29 -0.86 -1.06
C11 -1.26 -0.19 -1.92
C12 -1.91 1.06 -2.65
O13 -0.17 -0.34 -1.85
H14 4.15 1.42 0.09
H15 2.77 0.48 -0.99
H16 4.29 -0.21 -0.20
H17 2.32 2.10 1.68
H18 1.23 1.55 0.24
H19 1.45 0.66 3.25
H20 0.01 1.66 2.80
H21 0.46 -1.36 1.76
H22 -2.37 -1.68 1.08
H23 0.07 -2.16 -0.46
H24 -1.01 -3.32 -0.03
H25 -2.58 -1.83 -1.38
H26 -3.21 -0.42 -0.72
H27 -2.94 0.69 -3.30
H28 -1.19 1.23 -3.31
H29 -2.36 1.78 -2.14

Relaxed positions:
C1 3.48 0.48 -0.09
O2 2.71 0.24 1.06
C3 1.79 1.29 1.31
C4 0.81 0.81 2.35
N5 0.05 -0.31 1.85
C6 -1.03 -0.11 1.07
O7 -1.57 0.98 0.92
C8 -1.57 -1.36 0.36
N9 -0.52 -2.37 0.23
C10 -2.23 -0.91 -0.94
C11 -1.30 -0.07 -1.79
C12 -1.95 0.95 -2.68
O13 -0.10 -0.22 -1.75
H14 4.06 1.40 0.01
H15 2.84 0.56 -0.98
H16 4.16 -0.36 -0.20
H17 2.32 2.19 1.66
H18 1.25 1.54 0.39
H19 1.35 0.49 3.25
H20 0.12 1.60 2.61
H21 0.50 -1.21 1.73
H22 -2.34 -1.76 1.02
H23 0.09 -2.11 -0.53
H24 -0.93 -3.27 0.02
H25 -2.54 -1.78 -1.52
H26 -3.13 -0.32 -0.72
H27 -2.78 0.52 -3.23
H28 -1.22 1.37 -3.37
H29 -2.35 1.74 -2.04

Forces:
C1 -6.64 -5.57 -0.03
O2 -0.15 1.47 -2.89
C3 1.40 -2.45 9.64
C4 2.49 -1.07 -2.48
N5 -2.36 3.85 -1.26
C6 -0.37 0.44 1.81
O7 2.88 -6.17 0.14
C8 -2.21 6.66 0.72
N9 4.55 -2.03 -0.01
C10 0.17 -2.92 2.67
C11 -12.92 4.64 0.82
C12 -3.59 -6.82 -1.95
O13 10.98 -2.04 0.00
H14 2.06 4.60 0.25
H15 2.88 1.21 1.18
H16 1.09 -1.22 -0.47
H17 -0.42 1.04 -1.51
H18 -1.84 0.66 -3.33
H19 -0.69 -0.32 -0.62
H20 0.05 -0.94 -0.75
H21 -0.41 1.64 0.13
H22 -0.18 -0.03 -0.86
H23 -0.57 0.03 0.09
H24 -0.63 -0.84 -0.01
H25 -0.55 -0.82 -1.55
H26 -0.17 1.27 -0.71
H27 2.95 0.51 1.47
H28 3.05 2.12 -3.34
H29 -0.86 3.10 2.85

Work:
C1 0.95
O2 -0.01
C3 1.52
C4 0.31
N5 0.23
C6 0.06
O7 0.74
C8 0.17
N9 0.48
C10 0.24
C11 0.59
C12 0.48
O13 0.26
H14 -0.15
H15 0.16
H16 0.02
H17 0.06
H18 -0.27
H19 0.06
H20 0.10
H21 0.11
H22 0.02
H23 -0.01
H24 -0.05
H25 0.08
H26 0.06
H27 0.24
H28 0.20
H29 0.08

Sum of the work: 6.74 eV. Energy above the relaxed shape: 7.35 eV

C/C(=C\c1ccc(F)cc1)N(C)C

Positions:
C1 -1.21 -1.42 0.59
C2 -0.83 -0.55 -0.57
C3 0.08 0.45 -0.48
C4 0.84 0.85 0.71
C5 1.44 -0.07 1.59
C6 2.08 0.50 2.55
C7 2.32 1.71 2.90
F8 3.04 2.13 3.96
C9 1.78 2.65 2.05
C10 1.04 2.21 0.96
N11 -1.57 -0.79 -1.74
C12 -1.30 0.07 -2.87
C13 -1.70 -2.18 -2.13
H14 -0.70 -2.38 0.58
H15 -0.96 -0.92 1.53
H16 -2.28 -1.60 0.57
H17 0.25 1.07 -1.35
H18 1.35 -1.13 1.39
H19 2.63 -0.35 3.36
H20 1.93 3.71 2.25
H21 0.61 2.94 0.29
H22 -0.27 -0.05 -3.26
H23 -2.00 -0.18 -3.67
H24 -1.45 1.11 -2.60
H25 -2.45 -2.26 -2.92
H26 -2.02 -2.79 -1.30
H27 -0.75 -2.59 -2.52

Relaxed positions:
C1 -1.21 -1.42 0.59
C2 -0.83 -0.55 -0.57
C3 0.08 0.45 -0.48
C4 0.84 0.85 0.71
C5 1.44 -0.07 1.59
C6 2.17 0.36 2.69
C7 2.32 1.71 2.90
F8 3.04 2.13 3.96
C9 1.78 2.65 2.05
C10 1.04 2.21 0.96
N11 -1.57 -0.79 -1.74
C12 -1.30 0.07 -2.87
C13 -1.70 -2.18 -2.13
H14 -0.70 -2.38 0.58
H15 -0.96 -0.92 1.53
H16 -2.28 -1.60 0.57
H17 0.25 1.07 -1.35
H18 1.35 -1.13 1.39
H19 2.63 -0.35 3.36
H20 1.93 3.71 2.25
H21 0.61 2.94 0.29
H22 -0.27 -0.05 -3.26
H23 -2.00 -0.18 -3.67
H24 -1.45 1.11 -2.60
H25 -2.45 -2.26 -2.92
H26 -2.02 -2.79 -1.30
H27 -0.75 -2.59 -2.52

Forces:
C1 0.02 0.01 0.02
C2 0.01 0.00 -0.01
C3 -0.04 0.09 -0.08
C4 -0.51 -0.11 -0.79
C5 -3.00 -0.36 -4.42
C6 5.16 -7.87 7.69
C7 -0.14 5.45 -0.25
F8 -0.15 -0.69 -0.20
C9 0.02 0.93 -0.01
C10 -0.01 0.02 -0.02
N11 0.01 0.03 0.00
C12 -0.02 -0.01 -0.01
C13 -0.03 -0.03 0.02
H14 0.00 0.00 0.00
H15 -0.01 0.00 0.00
H16 -0.01 -0.01 0.00
H17 -0.02 -0.01 0.01
H18 0.21 0.08 0.31
H19 -1.48 2.39 -2.16
H20 -0.06 0.08 -0.09
H21 -0.01 0.00 0.00
H22 0.01 0.00 0.00
H23 0.01 0.00 0.01
H24 0.00 0.00 0.00
H25 0.00 0.00 0.00
H26 0.01 0.01 -0.02
H27 0.02 -0.01 -0.01

Work:
C1 0.00
C2 0.00
C3 0.00
C4 0.00
C5 0.00
C6 1.32
C7 0.00
F8 0.00
C9 0.00
C10 0.00
N11 0.00
C12 0.00
C13 0.00
H14 0.00
H15 0.00
H16 0.00
H17 0.00
H18 0.00
H19 0.00
H20 0.00
H21 0.00
H22 0.00
H23 0.00
H24 0.00
H25 0.00
H26 0.00
H27 0.00

Sum of the work: 1.32 eV. Energy above the relaxed shape: 1.44 eV

C=C[C@H](OC(=O)CP(C)C)C(=O)O

Positions:
C1 -3.05 0.80 2.55
C2 -2.37 0.48 1.47
C3 -0.92 0.10 1.47
O4 -0.21 0.85 0.46
C5 1.10 0.71 0.45
O6 1.64 -0.12 1.15
C7 1.74 1.53 -0.58
P8 1.87 0.75 -2.25
C9 2.42 -0.97 -1.80
C10 0.10 0.42 -2.68
C11 -0.80 -1.35 1.10
O12 -0.66 -1.83 0.02
O13 -0.87 -2.15 2.18
H14 -4.06 1.07 2.56
H15 -2.55 0.77 3.53
H16 -2.83 0.47 0.48
H17 -0.45 0.26 2.42
H18 2.77 1.77 -0.29
H19 1.21 2.50 -0.76
H20 2.51 -1.55 -2.72
H21 3.43 -0.88 -1.41
H22 1.73 -1.45 -1.10
H23 0.08 -0.16 -3.61
H24 -0.35 -0.24 -1.90
H25 -0.45 1.32 -2.74
H26 -0.86 -3.11 1.88

Relaxed positions:
C1 -3.02 0.80 2.58
C2 -2.35 0.48 1.47
C3 -0.91 0.08 1.47
O4 -0.25 0.89 0.50
C5 1.09 0.70 0.45
O6 1.66 -0.09 1.17
C7 1.73 1.53 -0.60
P8 1.86 0.73 -2.28
C9 2.42 -0.95 -1.82
C10 0.09 0.39 -2.65
C11 -0.79 -1.39 1.10
O12 -0.66 -1.81 -0.01
O13 -0.91 -2.16 2.19
H14 -4.06 1.06 2.55
H15 -2.53 0.81 3.54
H16 -2.84 0.47 0.50
H17 -0.46 0.23 2.45
H18 2.75 1.75 -0.28
H19 1.19 2.47 -0.74
H20 2.49 -1.54 -2.74
H21 3.41 -0.90 -1.38
H22 1.74 -1.45 -1.13
H23 0.05 -0.12 -3.61
H24 -0.39 -0.23 -1.89
H25 -0.44 1.33 -2.75
H26 -0.86 -3.08 1.89

Forces:
C1 1.54 -0.30 1.26
C2 0.13 0.25 -1.02
C3 0.48 -0.09 -0.61
O4 -2.10 0.71 0.31
C5 0.43 -1.25 0.63
O6 0.40 0.24 0.10
C7 0.14 1.67 -0.82
P8 -0.08 -0.54 -0.38
C9 -0.02 0.49 -0.55
C10 0.53 -1.60 1.15
C11 0.42 -1.66 0.68
O12 -0.11 0.45 -1.00
O13 -0.27 -1.05 0.16
H14 -1.28 0.24 -0.20
H15 -0.27 0.09 -0.52
H16 -0.04 0.05 0.15
H17 0.10 0.03 0.37
H18 -0.09 -0.16 0.09
H19 0.35 -0.92 0.34
H20 -0.24 0.05 0.07
H21 0.02 -0.10 0.37
H22 0.17 -0.06 0.02
H23 -0.01 0.33 -0.11
H24 0.20 0.50 -0.47
H25 -0.47 0.77 -0.29
H26 0.06 1.85 0.27

Work:
C1 0.04
C2 0.00
C3 0.00
O4 0.06
C5 0.00
O6 0.01
C7 0.01
P8 0.01
C9 0.01
C10 0.04
C11 0.04
O12 0.02
O13 0.01
H14 0.00
H15 0.00
H16 0.00
H17 0.00
H18 0.00
H19 0.01
H20 0.00
H21 0.01
H22 0.00
H23 0.01
H24 0.00
H25 0.00
H26 0.03

Sum of the work: 0.32 eV. Energy above the relaxed shape: 0.32 eV

NCC(=O)SCc1ccc(N)cc1

Positions:
N1 -4.27 -1.97 -0.70
C2 -3.20 -1.97 0.30
C3 -1.82 -1.80 -0.25
O4 -1.58 -1.53 -1.43
S5 -0.53 -2.15 0.99
C6 0.92 -1.71 0.05
C7 1.33 -0.29 0.07
C8 0.84 0.62 -0.95
C9 1.19 1.96 -0.87
C10 1.97 2.45 0.17
N11 2.33 3.85 0.17
C12 2.40 1.56 1.18
C13 2.07 0.24 1.12
H14 -4.14 -2.79 -1.28
H15 -4.09 -1.16 -1.30
H16 -3.34 -1.04 0.96
H17 -3.26 -2.85 0.95
H18 0.72 -2.10 -1.01
H19 1.71 -2.33 0.41
H20 0.27 0.22 -1.75
H21 0.84 2.63 -1.66
H22 2.54 4.19 1.08
H23 1.74 4.42 -0.32
H24 2.98 1.97 1.98
H25 2.42 -0.41 1.90

Relaxed positions:
N1 -4.26 -1.96 -0.68
C2 -3.21 -1.94 0.32
C3 -1.79 -1.82 -0.24
O4 -1.56 -1.52 -1.38
S5 -0.55 -2.13 0.98
C6 0.94 -1.72 0.01
C7 1.30 -0.27 0.06
C8 0.87 0.61 -0.93
C9 1.19 1.96 -0.88
C10 1.95 2.46 0.18
N11 2.34 3.81 0.20
C12 2.39 1.59 1.17
C13 2.07 0.24 1.11
H14 -4.16 -2.78 -1.26
H15 -4.15 -1.17 -1.30
H16 -3.36 -1.09 0.99
H17 -3.27 -2.84 0.94
H18 0.74 -2.05 -1.01
H19 1.73 -2.34 0.44
H20 0.26 0.23 -1.75
H21 0.85 2.62 -1.66
H22 2.55 4.16 1.12
H23 1.71 4.42 -0.30
H24 3.00 1.96 1.99
H25 2.41 -0.42 1.89

Forces:
N1 0.62 0.15 0.07
C2 -0.97 1.74 0.90
C3 1.66 -0.32 -1.91
O4 -0.43 -0.33 2.38
S5 -1.13 0.28 -0.26
C6 0.18 -0.83 -1.98
C7 -1.41 1.89 -1.62
C8 1.84 -0.77 2.50
C9 -0.31 -0.27 -0.55
C10 0.29 1.11 0.36
N11 1.43 -3.89 0.77
C12 -0.31 2.13 -1.12
C13 -0.09 -1.25 -0.15
H14 -0.11 0.21 -0.08
H15 -0.24 -0.53 0.10
H16 0.07 -1.35 -0.66
H17 0.04 0.12 -0.12
H18 0.16 0.71 1.18
H19 0.42 -0.46 0.45
H20 -0.60 -0.26 -0.69
H21 0.09 0.02 0.18
H22 0.15 0.47 0.83
H23 -1.80 1.60 -1.34
H24 0.41 0.05 0.57
H25 0.04 -0.23 0.21

Work:
N1 0.00
C2 0.04
C3 0.02
O4 0.05
S5 0.02
C6 0.05
C7 0.05
C8 0.06
C9 0.00
C10 0.00
N11 0.10
C12 0.04
C13 0.00
H14 0.00
H15 0.01
H16 0.02
H17 0.00
H18 0.02
H19 0.01
H20 0.00
H21 0.00
H22 0.01
H23 0.01
H24 0.01
H25 0.00

Sum of the work: 0.53 eV. Energy above the relaxed shape: 0.54 eV